Isomers, calculated (gas phase, 298.15 K)

C6H12N2O3S (±0.9 kJ/mol):

isomer: enthalpy above the lowest of these (kJ/mol)
- CN(/C=C/S(C)(=O)=O)CC(N)=O: 0.0
- CN(/C=C\S(C)(=O)=O)CC(N)=O: 13.2

C14H13ClSi (±1.1 kJ/mol):

- [SiH3]c1cccc(/C=C\c2ccc(Cl)cc2)c1: 11.3
- [SiH3]c1cccc(/C=C/c2ccc(Cl)cc2)c1: 0.0

C9H11ClO3Si (±3 kJ/mol):

- O=C(O)CCO[SiH2]c1ccc(Cl)cc1: 0.0
- O=C(OC[SiH3])OCc1ccc(Cl)cc1: 168.4

C10H15NO (±0.9 kJ/mol):

- CC#C[C@@H]1NC(=O)[C@@H]1C(C)(C)C: 7.7
- CC#C[C@@H]1NC(=O)[C@H]1C(C)(C)C: 0.0

C9H17NO4S2 (±3 kJ/mol):

- CS[C@@H]1CCCCC[C@@]1(C(=O)O)S(N)(=O)=O: 0.0
- CSC[C@@H]1CC[C@H](S(C)(=O)=O)C[C@H]1[N+](=O)[O-]: 274.3

C18H28ClFN4 (±1.4 kJ/mol):

- CCc1ncccc1/N=N/[C@@]1(C(C)(C)CCl)C[C@H](F)CCC[C@@H]1N: 0.4
- CCc1ncccc1/N=N/[C@@]1(C(C)(C)CCl)C[C@H](F)CCC[C@H]1N: 3.4
- CCc1ncccc1/N=N/[C@@]1(C(C)(C)CCl)C[C@@H](F)CCC[C@@H]1N: 0.0

C6H7NO4 (±2 kJ/mol):

- COc1oc(O)cc1C(N)=O: 47.5
- C#CCOC(=O)[C@@H](O)C(N)=O: 111.2
- C#C[C@@H](O)C(=O)OCC(N)=O: 121.0
- O=C(O)N(CO)c1ccco1: 0.0
- CC(=O)COC(=O)[C@@H](O)C#N: 42.8
- CC(=O)[C@@H](O)C(=O)OCC#N: 38.1
- C#CCN(OC(C)=O)C(=O)O: 228.2
- COC(=O)c1oc(N)cc1O: 10.7
- CC#CN(CC(=O)O)C(=O)O: 55.9
- O=[N+]([O-])c1ccc(CCO)o1: 338.7
- CON(C(=O)O)c1ccco1: 196.2
- CC#CN(OC(C)=O)C(=O)O: 238.5

C7H9NO2 (±0.8 kJ/mol):

- CC#C[C@@H]1CC[C@@H]1[N+](=O)[O-]: 5.3
- CC#C[C@@H]1CC[C@H]1[N+](=O)[O-]: 0.0